Calculated enthalpies of homolysis (gas phase, 298.15 K, machine-learned potential, ±0.5 kcal/mol):

C=C(C)C1NC(=O)C1OC(C)=O

bond  radicals formed                    enthalpy of homolysis (kcal/mol)
C-H   C=C(C)[C]1NC(=O)C1OC(C)=O + [H]    86.1
C-O   C=C(C)C1[CH]C(=O)N1 + CC([O])=O    88.2
C-H   [CH2]C(=C)C1NC(=O)C1OC(C)=O + [H]  89.1
C-O   C=C(C)C1NC(=O)C1[O] + C[C]=O       94.0
C-C   C=C(C)C1NC(=O)C1O[C]=O + [CH3]     96.1
C-H   C=C(C)C1NC(=O)[C]1OC(C)=O + [H]    98.5
C-H   [CH2]C(=O)OC1C(=O)NC1C(=C)C + [H]  98.5
C-C   C=[C]C + CC(=O)OC1[CH]NC1=O        99.5
C-C   C=[C]C1NC(=O)C1OC(C)=O + [CH3]     102.2
N-H   C=C(C)C1[N]C(=O)C1OC(C)=O + [H]    109.7
C-H   [CH]=C(C)C1NC(=O)C1OC(C)=O + [H]   112.3

O=CCC(O)OC(F)(F)F

bond  radicals formed              enthalpy of homolysis (kcal/mol)
C-C   [CH2]C=O + O[CH]OC(F)(F)F    84.4
C-C   [CH]=O + [CH2]C(O)OC(F)(F)F  85.0
C-H   O=[C]CC(O)OC(F)(F)F + [H]    90.6
C-H   O=C[CH]C(O)OC(F)(F)F + [H]   94.7
C-H   O=CC[C](O)OC(F)(F)F + [H]    99.4
C-O   O=CC[CH]O + [O]C(F)(F)F      99.5
C-O   O=CC[CH]OC(F)(F)F + [OH]     101.7
C-O   [O]C(O)CC=O + F[C](F)F       103.5
O-H   [O]C(CC=O)OC(F)(F)F + [H]    107.9
C-F   O=CCC(O)O[C](F)F + [F]       127.3

CC(Cl)CBr

bond  radicals formed      enthalpy of homolysis (kcal/mol)
C-Br  [CH2]C(C)Cl + [Br]   70.4
C-Cl  C[CH]CBr + [Cl]      81.2
C-C   [CH3] + Cl[CH]CBr    87.3
C-C   C[CH]Cl + [CH2]Br    87.8
C-H   C[C](Cl)CBr + [H]    93.5
C-H   CC(Cl)[CH]Br + [H]   99.1
C-H   [CH2]C(Cl)CBr + [H]  103.4